Distorted molecules: calculated positions (Å) and forces (meV/Å, ±9); atoms in the order of the SMILES, hydrogens last

## C=C/C=N\CC(C)=O

Energy above the relaxed shape: 7941 meV

C1: at (0.384, -0.491, 3.317); force (1810, -783, 16995)
C2: at (0.365, -0.028, 2.250); force (-2516, 10876, -16147)
C3: at (0.145, -0.829, 1.056); force (235, -4866, -897)
N4: at (0.072, -0.693, -0.253); force (-1701, 1555, 4051)
C5: at (-0.196, 0.739, -0.572); force (23362, -10489, -7037)
C6: at (-0.050, 0.825, -2.014); force (-930, -1149, 123)
C7: at (-0.526, -0.158, -2.900); force (-656, -6623, -3284)
O8: at (0.255, 1.797, -2.564); force (2481, 6401, -1707)
H9: at (0.622, -1.444, 3.609); force (-189, -2437, 304)
H10: at (0.511, 0.304, 4.267); force (-522, -2296, -2383)
H11: at (0.211, 1.252, 1.981); force (695, -3809, 1241)
H12: at (0.036, -1.959, 1.485); force (650, 2071, -1528)
H13: at (-0.831, 1.143, -0.273); force (-17711, 10603, 8786)
H14: at (1.018, 1.420, -0.163); force (-3716, -1550, -1088)
H15: at (-0.593, 0.129, -4.053); force (-306, -59, 2934)
H16: at (-1.433, -0.567, -2.395); force (-58, 153, -1086)
H17: at (0.085, -1.199, -2.996); force (-928, 2402, 723)

Bond to hydrogen, length, relaxed length, force on H away from its neighbour:
C1–H9 1.025 1.082 2309
C1–H10 1.245 1.080 -3337
C2–H11 1.317 1.080 -4037
C3–H12 1.214 1.089 -2527
C5–H13 0.810 1.095 22421
C5–H14 1.451 1.092 -4144
C7–H15 1.190 1.086 -2840
C7–H16 1.116 1.089 -500
C7–H17 1.211 1.088 -2591

## CC(=O)CCC(=O)[C@@H](O)[SiH3]

Energy above the relaxed shape: 662 meV

C1: at (-1.242, 2.637, -1.442); force (-2485, 108, -763)
C2: at (-0.911, 1.442, -0.640); force (-1487, -733, -2028)
O3: at (-0.383, 1.515, 0.410); force (1489, 129, 2666)
C4: at (-1.336, 0.087, -1.206); force (150, 736, -2670)
C5: at (-0.839, -1.011, -0.363); force (1139, -1922, 1064)
C6: at (0.675, -1.104, -0.255); force (1111, 1316, -3661)
O7: at (1.379, -0.721, -1.244); force (-1549, -902, 2639)
C8: at (1.323, -1.681, 0.924); force (2324, 1692, -462)
O9: at (2.766, -1.867, 0.687); force (-1584, -89, 314)
Si10: at (1.224, -0.466, 2.371); force (-142, -922, 1025)
H11: at (-1.147, 3.556, -0.877); force (1, -2, 51)
H12: at (-2.309, 2.501, -1.843); force (1222, 389, 815)
H13: at (-0.702, 2.694, -2.356); force (920, -20, -629)
H14: at (-2.432, 0.021, -1.351); force (521, 259, 209)
H15: at (-0.898, 0.062, -2.292); force (-664, -203, 1903)
H16: at (-1.110, -2.028, -0.672); force (-168, 198, -664)
H17: at (-1.234, -1.033, 0.640); force (-294, 624, 489)
H18: at (0.843, -2.557, 1.224); force (-627, -1745, 397)
H19: at (2.888, -1.488, -0.196); force (-31, 21, -50)
H20: at (-0.181, -0.295, 2.773); force (-71, 89, -8)
H21: at (1.890, 0.752, 2.082); force (388, 918, -370)
H22: at (1.939, -1.125, 3.504); force (-163, 60, -267)

Bond to hydrogen, length, relaxed length, force on H away from its neighbour:
C1–H11 1.083 1.086 25
C1–H12 1.148 1.090 -1467
C1–H13 1.063 1.091 1007
C4–H14 1.108 1.093 -558
C4–H15 1.171 1.091 -2008
C5–H16 1.097 1.092 45
C5–H17 1.078 1.090 550
C8–H18 1.043 1.096 1868
O9–H19 0.969 0.968 50
Si10–H20 1.471 1.476 76
Si10–H21 1.418 1.469 1046
Si10–H22 1.493 1.473 -307